Conformers (calculated, isolated molecules, atoms numbered as in the SMILES, hydrogens last, ±0.4 kJ/mol):

C#C[C@H](C=C)C[C@@H](N)C=C:

conformer,shape,energy above the lowest (kJ/mol)
1,C2-C3-C4-C5 126°; C2-C3-C6-C7 -171°; C3-C6-C7-N8 62°; C6-C7-N8-H19 67°; C6-C7-C9-C10 -122°,0.00
2,C2-C3-C4-C5 4°; C2-C3-C6-C7 57°; C3-C6-C7-N8 69°; C6-C7-N8-H19 177°; C6-C7-C9-C10 116°,2.74
3,C2-C3-C4-C5 -125°; C2-C3-C6-C7 -59°; C3-C6-C7-N8 175°; C6-C7-N8-H19 61°; C6-C7-C9-C10 119°,3.86
4,C2-C3-C4-C5 -4°; C2-C3-C6-C7 -68°; C3-C6-C7-N8 79°; C6-C7-N8-H19 -175°; C6-C7-C9-C10 117°,4.91
5,C2-C3-C4-C5 115°; C2-C3-C6-C7 -171°; C3-C6-C7-N8 -74°; C6-C7-N8-H19 -172°; C6-C7-C9-C10 -124°,6.80

C#CC[C@H](C=C)C[C@H](C=C)B(O)O:

conformer,shape,energy above the lowest (kJ/mol)
1,C2-C3-C4-C5 -64°; C3-C4-C5-C6 119°; C3-C4-C7-C8 178°; C4-C7-C8-C9 54°; C7-C8-C9-C10 130°,0.00
2,C2-C3-C4-C5 61°; C3-C4-C5-C6 110°; C3-C4-C7-C8 -179°; C4-C7-C8-C9 179°; C7-C8-C9-C10 119°,0.54
3,C2-C3-C4-C5 -58°; C3-C4-C5-C6 -113°; C3-C4-C7-C8 -165°; C4-C7-C8-C9 -175°; C7-C8-C9-C10 125°,7.05